# Calculated geometry and vibrations of CN(CC1CC1)N=O, C5H10N2O (isolated molecules, Å, at the energy minimum)

Vibrational wavenumbers, cm⁻¹: 41, 91, 94, 138, 265, 296, 339, 386, 403, 454, 728, 780, 818, 848, 872, 909, 959, 1019, 1054, 1063, 1082, 1128, 1141, 1164, 1204, 1225, 1250, 1344, 1358, 1378, 1433, 1445, 1473, 1475, 1480, 1504, 1514, 1523, 3036, 3053, 3114, 3126, 3144, 3150, 3169, 3170, 3232, 3245
Zero-point energy: 96.0 kcal/mol
Entropy at 298.15 K (vibrations below 60 cm^-1 counted as 60): 385.2 J/(mol K)
Rotational constants (GHz): 5.259, 1.101, 0.999

18
CN(CC1CC1)N=O C5H10N2O
H 1.092 -0.613 -1.017
O -2.439 -2.529 0.041
H 1.749 1.758 -1.400
C 0.927 2.080 -0.778
C 0.036 -0.337 -0.964
C -0.296 -1.685 1.168
C -0.102 1.052 -0.406
H 0.718 -1.338 1.338
H 1.662 0.880 0.934
H 0.501 2.199 1.404
H -0.971 -1.228 1.891
H -0.357 -2.764 1.285
N -0.673 -1.331 -0.184
H 0.591 3.089 -0.955
N -1.805 -1.786 -0.701
H -1.122 1.399 -0.317
C 0.871 1.549 0.627
H -0.384 -0.394 -1.967